Tautomeric equilibria, computed (isolated molecules, 298.15 K, machine-learned potential, ±2 kJ/mol)

tautomer A: tautomer B; ΔH (A to B) (kJ/mol); ΔG (A to B) (kJ/mol); B at equilibrium (%)
- CC(=O)NCNC(=O)OCN(C)C: C=C(O)NCN=C(O)OCN(C)C; 187.5; 193.1; <1
- CC(=O)NCNC(=O)OCN(C)C: CC(O)=NCNC(=O)OCN(C)C; 68.4; 63.9; <1
- CC(=O)NCNC(=O)OCN(C)C: CC(O)=NCN=C(O)OCN(C)C; 135.1; 138.1; <1
- CC(=O)NCNC(=O)OCN(C)C: C=C(O)NCNC(=O)OCN(C)C; 118.2; 121.8; <1
- CC(=O)NCOC(=O)NCBr: CC(O)=NCOC(=O)NCBr; 60.5; 66.3; <1
- CC(=O)NCOC(=O)NCBr: C=C(O)NCOC(O)=NCBr; 177.3; 185.2; <1
- CC(=O)NCOC(=O)NCBr: C=C(O)NCOC(=O)NCBr; 101.8; 105.1; <1
- CC(=O)NCOC(=O)NCBr: CC(=O)NCOC(O)=NCBr; 81.0; 80.9; <1
- CC(=O)NCOC(=O)NCC(F)(F)F: C=C(O)NCOC(O)=NCC(F)(F)F; 172.8; 179.6; <1
- CC(=O)NCOC(=O)NCC(F)(F)F: CC(=O)NCOC(O)=NCC(F)(F)F; 72.4; 73.3; <1
- CC(=O)NCOC(=O)NCC(F)(F)F: CC(O)=NCOC(O)=NCC(F)(F)F; 144.5; 145.8; <1
- CC(=O)NCOC(=O)NCC(F)(F)F: CC(O)=NCOC(=O)NCC(F)(F)F; 59.1; 64.5; <1
- CC(=O)NCOC(=O)NCC1CC1: C=C(O)NCOC(=O)NCC1CC1; 102.8; 105.3; <1
- CC(=O)NCOC(=O)NCC1CC1: CC(O)=NCOC(=O)NCC1CC1; 51.1; 56.9; <1
- CC(=O)NCOC(=O)NCC1CC1: CC(=O)NCOC(O)=NCC1CC1; 82.3; 82.4; <1
- CC(=O)NCOC(=O)NCC1CC1: C=C(O)NCOC(O)=NCC1CC1; 191.4; 193.4; <1
- CC(=O)NCOC(=O)NCC=O: CC(O)=NCOC(O)=NC=CO; 140.6; 143.4; <1
- CC(=O)NCOC(=O)NCC=O: CC(=O)NCOC(O)=NCC=O; 93.4; 90.8; <1
- CC(=O)NCOC(=O)NCC=O: C=C(O)NCOC(=O)NC=CO; 138.1; 135.3; <1
- CC(=O)NCOC(=O)NCC=O: C=C(O)NCOC(O)=NC=CO; 190.1; 196.2; <1
- CC(=O)NCOC(=O)NCCc1ccccc1: CC(O)=NCOC(O)=NCCc1ccccc1; 138.3; 143.1; <1
- CC(=O)NCOC(=O)NCCc1ccccc1: CC(O)=NCOC(=O)NCCc1ccccc1; 54.5; 57.6; <1
- CC(=O)NCOC(=O)NCCc1ccccc1: C=C(O)NCOC(O)=NCCc1ccccc1; 182.5; 184.8; <1
- CC(=O)NCOC(=O)NCCc1ccccc1: C=C(O)NCOC(=O)NCCc1ccccc1; 112.3; 112.3; <1
- CC(=O)NCOC(=O)NCCl: CC(O)=NCOC(O)=NCCl; 129.5; 135.7; <1
- CC(=O)NCOC(=O)NCCl: C=C(O)NCOC(O)=NCCl; 186.3; 190.2; <1
- CC(=O)NCOC(=O)NCCl: CC(O)=NCOC(=O)NCCl; 54.1; 59.7; <1
- CC(=O)NCOC(=O)NCCl: CC(=O)NCOC(O)=NCCl; 78.4; 78.7; <1
- CC(=O)NCOC(=O)NCN(C)C: C=C(O)NCOC(O)=NCN(C)C; 180.5; 185.9; <1
- CC(=O)NCOC(=O)NCN(C)C: CC(=O)NCOC(O)=NCN(C)C; 80.7; 80.4; <1
- CC(=O)NCOC(=O)NCN(C)C: CC(O)=NCOC(O)=NCN(C)C; 125.2; 130.0; <1
- CC(=O)NCOC(=O)NCN(C)C: CC(O)=NCOC(=O)NCN(C)C; 63.3; 65.1; <1
- CC(=O)NCOC(=O)NCO: C=C(O)NCOC(=O)NCO; 114.1; 117.3; <1
- CC(=O)NCOC(=O)NCO: CC(O)=NCOC(=O)NCO; 65.2; 69.2; <1
- CC(=O)NCOC(=O)NCO: CC(=O)NCOC(O)=NCO; 89.0; 89.4; <1
- CC(=O)NCOC(=O)NCO: C=C(O)NCOC(O)=NCO; 192.4; 196.6; <1
- CC(=O)NCOC(=O)NCS(C)(=O)=O: CC(O)=NCOC(=O)NCS(C)(=O)=O; 57.9; 55.3; <1
- CC(=O)NCOC(=O)NCS(C)(=O)=O: C=C(O)NCOC(=O)NCS(C)(=O)=O; 101.8; 101.1; <1
- CC(=O)NCOC(=O)NCS(C)(=O)=O: C=C(O)NCOC(O)=NCS(C)(=O)=O; 175.2; 174.7; <1
- CC(=O)NCOC(=O)NCS(C)(=O)=O: CC(O)=NCOC(O)=NCS(C)(=O)=O; 134.1; 133.0; <1
- CC(=O)NCOC(=O)NCc1ccccc1: CC(=O)NCOC(O)=NCc1ccccc1; 79.7; 76.6; <1
- CC(=O)NCOC(=O)NCc1ccccc1: CC(O)=NCOC(O)=NCc1ccccc1; 151.1; 149.5; <1
- CC(=O)NCOC(=O)NCc1ccccc1: C=C(O)NCOC(=O)NCc1ccccc1; 108.6; 107.7; <1
- CC(=O)NCOC(=O)NCc1ccccc1: C=C(O)NCOC(O)=NCc1ccccc1; 185.9; 186.7; <1